Geometry (calculated, gas phase, Å, at the energy minimum)

O=C(Cc1ccc(Cl)cc1)O/N=C\Cl, C9H7Cl2NO2:

21
C9H7Cl2NO2
C 0.99 1.46 -2.44
N -1.35 0.01 3.04
Cl 1.53 2.77 -3.45
C 1.72 1.14 -1.30
C 1.28 0.09 -0.50
C -0.35 -1.75 0.05
H -0.70 1.03 -3.68
H -1.16 1.14 4.70
H -1.47 -0.83 -2.24
C -0.64 0.63 3.90
H 2.60 1.70 -1.05
C 0.14 -0.64 -0.83
C -1.30 -1.22 1.10
O -0.55 -0.60 2.07
C -0.58 -0.29 -1.98
O -2.49 -1.28 1.08
Cl 1.07 0.76 3.92
C -0.15 0.76 -2.79
H 0.49 -2.23 0.55
H -0.90 -2.49 -0.52
H 1.84 -0.17 0.39

Rotational constants (GHz): 0.836, 0.265, 0.218

O=C(Cc1ccc(F)cc1)O/N=C/C(F)(F)F, C10H7F4NO2:

24
C10H7F4NO2
C 3.34 -0.13 1.32
H 0.34 1.93 -1.05
H -0.19 1.42 1.19
C -2.73 -0.78 1.39
H -2.33 -0.56 -1.94
N 1.86 0.13 -0.52
C -1.18 0.52 -0.49
O 0.14 -0.12 -3.45
C -2.17 -0.37 -0.89
C -0.97 0.75 0.87
F 2.62 0.84 1.88
H 3.36 -1.31 -0.56
F -3.49 -1.40 2.30
C -1.76 0.10 1.83
H -0.97 1.76 -2.23
F 3.32 -1.19 2.13
C 2.85 -0.51 -0.05
C -2.96 -1.03 0.05
F 4.61 0.29 1.25
O 1.55 -0.36 -1.79
H -1.61 0.27 2.88
C 0.43 0.24 -2.35
C -0.34 1.23 -1.53
H -3.73 -1.72 -0.24

Rotational constants (GHz): 0.582, 0.292, 0.215